Deprotonation enthalpies (computed, gas phase, 298.15 K, machine-learned potential, ±0.5 kcal/mol):

CN(C)COc1cccc(N)c1:

ion formed	atom	deprotonation enthalpy (kcal/mol)
CN(C)COc1cccc([NH-])c1	N	365.3

C=CC12CCCC1(F)CCNC2:

ion formed	atom	deprotonation enthalpy (kcal/mol)
C=CC12CCCC1(F)CC[N-]C2	N	381.6

O=C(O)c1cc(=O)[nH]c(=O)[nH]1:

ion formed	atom	deprotonation enthalpy (kcal/mol)
O=C([O-])c1cc(=O)[nH]c(=O)[nH]1	O	316.8
O=C(O)c1cc(=O)[nH]c(=O)[n-]1	N	319.4
O=C(O)c1cc(=O)[n-]c(=O)[nH]1	N	340.3